Proton affinities, computed (gas phase, 298.15 K, ±0.02 eV):

C#CCCC(N)(S)C#N:

| ion formed | atom | proton affinity (eV) |
| --- | --- | --- |
| C#CCCC([NH3+])(S)C#N | N | 9.049 |
| C#CCCC(N)(S)C#[NH+] | N | 8.330 |

C#CCCC(N)C#N:

| ion formed | atom | proton affinity (eV) |
| --- | --- | --- |
| C#CCCC([NH3+])C#N | N | 9.043 |
| C#CCCC(N)C#[NH+] | N | 8.345 |